**Reaction energies (computed, isolated molecules, 298.15 K, ±3 kJ/mol)**

{"reaction": "C=COC(C)C=Cc1ccc(C#N)cc1 + water, O = C=COC(C)C(O)Cc1ccc(C#N)cc1", "type": "addition of water to the C=C bond", "delta_h_kj_per_mol": -39.6}
{"reaction": "C=COC(C=C)C=CS(C)(=O)=O + 1,3-butadiene, C=CC=C = C=CC(C=CS(C)(=O)=O)OC1CC=CCC1", "type": "Diels-Alder reaction with 1,3-butadiene", "delta_h_kj_per_mol": -164.3}
{"reaction": "C=COC(C=CB(O)O)C1CCC1 + methane, C = C=COCC1CCC1 + CC=CB(O)O", "type": "exchange of groups with methane", "delta_h_kj_per_mol": 17.9}
{"reaction": "C=COC(C=CB(O)O)CCO + bromine, BrBr = OCCC(C=CB(O)O)OC(Br)CBr", "type": "addition of bromine to the C=C bond", "delta_h_kj_per_mol": -114.0}